## Computed bond dissociation enthalpies (isolated molecules, 298.15 K, machine-learned potential, ±0.5 kcal/mol)

### CC(C)C(C)CCS

{"bond": "C-C", "radicals_formed": "methyl radical ([CH3]) + C[CH]C(C)CCS", "bond_dissociation_enthalpy_kcal_per_mol": 87.3}
{"bond": "C-C", "radicals_formed": "isopropyl radical (C[CH]C) + C[CH]CCS", "bond_dissociation_enthalpy_kcal_per_mol": 84.4}
{"bond": "C-C", "radicals_formed": "CC(C)[CH]CCS + methyl radical ([CH3])", "bond_dissociation_enthalpy_kcal_per_mol": 86.9}
{"bond": "C-C", "radicals_formed": "C[CH]C(C)C + [CH2]CS", "bond_dissociation_enthalpy_kcal_per_mol": 85.5}
{"bond": "C-C", "radicals_formed": "[CH2]C(C)C(C)C + [CH2]S", "bond_dissociation_enthalpy_kcal_per_mol": 82.6}
{"bond": "C-S", "radicals_formed": "[CH2]CC(C)C(C)C + sulfanyl radical ([SH])", "bond_dissociation_enthalpy_kcal_per_mol": 74.8}
{"bond": "C-H", "radicals_formed": "[CH2]C(C)C(C)CCS + hydrogen atom ([H])", "bond_dissociation_enthalpy_kcal_per_mol": 101.5}
{"bond": "C-H", "radicals_formed": "C[C](C)C(C)CCS + hydrogen atom ([H])", "bond_dissociation_enthalpy_kcal_per_mol": 95.3}
{"bond": "C-H", "radicals_formed": "C[C](CCS)C(C)C + hydrogen atom ([H])", "bond_dissociation_enthalpy_kcal_per_mol": 96.3}
{"bond": "C-H", "radicals_formed": "[CH2]C(CCS)C(C)C + hydrogen atom ([H])", "bond_dissociation_enthalpy_kcal_per_mol": 101.1}
{"bond": "C-H", "radicals_formed": "CC(C)C(C)[CH]CS + hydrogen atom ([H])", "bond_dissociation_enthalpy_kcal_per_mol": 97.4}
{"bond": "C-H", "radicals_formed": "CC(C)C(C)C[CH]S + hydrogen atom ([H])", "bond_dissociation_enthalpy_kcal_per_mol": 93.1}
{"bond": "S-H", "radicals_formed": "CC(C)C(C)CC[S] + hydrogen atom ([H])", "bond_dissociation_enthalpy_kcal_per_mol": 86.9}

### C(C=CC1CC1)=CC1CCC1

{"bond": "C-C", "radicals_formed": "[CH]=CC1CCC1 + [CH]=CC1CC1", "bond_dissociation_enthalpy_kcal_per_mol": 116.5}
{"bond": "C-C", "radicals_formed": "[CH]=CC=CC1CCC1 + [CH]1CC1", "bond_dissociation_enthalpy_kcal_per_mol": 111.7}
{"bond": "C-C", "radicals_formed": "[CH]=CC=CC1CC1 + [CH]1CCC1", "bond_dissociation_enthalpy_kcal_per_mol": 104.0}
{"bond": "C-H", "radicals_formed": "[C](=CC1CCC1)C=CC1CC1 + hydrogen atom ([H])", "bond_dissociation_enthalpy_kcal_per_mol": 100.3}
{"bond": "C-H", "radicals_formed": "[C](=CC1CC1)C=CC1CCC1 + hydrogen atom ([H])", "bond_dissociation_enthalpy_kcal_per_mol": 101.2}
{"bond": "C-H", "radicals_formed": "[C](=CC=CC1CCC1)C1CC1 + hydrogen atom ([H])", "bond_dissociation_enthalpy_kcal_per_mol": 107.5}
{"bond": "C-H", "radicals_formed": "C(C=CC1CCC1)=C[C]1CC1 + hydrogen atom ([H])", "bond_dissociation_enthalpy_kcal_per_mol": 90.5}
{"bond": "C-H", "radicals_formed": "[CH]1CC1C=CC=CC1CCC1 + hydrogen atom ([H])", "bond_dissociation_enthalpy_kcal_per_mol": 108.6}
{"bond": "C-H", "radicals_formed": "[C](=CC=CC1CC1)C1CCC1 + hydrogen atom ([H])", "bond_dissociation_enthalpy_kcal_per_mol": 108.7}
{"bond": "C-H", "radicals_formed": "C(C=CC1CC1)=C[C]1CCC1 + hydrogen atom ([H])", "bond_dissociation_enthalpy_kcal_per_mol": 79.9}
{"bond": "C-H", "radicals_formed": "[CH]1CCC1C=CC=CC1CC1 + hydrogen atom ([H])", "bond_dissociation_enthalpy_kcal_per_mol": 100.8}
{"bond": "C-H", "radicals_formed": "[CH]1CC(C=CC=CC2CC2)C1 + hydrogen atom ([H])", "bond_dissociation_enthalpy_kcal_per_mol": 100.5}

### C=CC1CCC(C#CC)C1=O

{"bond": "C-C", "radicals_formed": "vinyl radical ([CH]=C) + CC#CC1CC[CH]C1=O", "bond_dissociation_enthalpy_kcal_per_mol": 92.0}
{"bond": "C-C", "radicals_formed": "C=CC1CC[CH]C1=O + [C]#CC", "bond_dissociation_enthalpy_kcal_per_mol": 114.4}
{"bond": "C-C", "radicals_formed": "[C]#CC1CCC(C=C)C1=O + methyl radical ([CH3])", "bond_dissociation_enthalpy_kcal_per_mol": 126.0}
{"bond": "C-H", "radicals_formed": "[CH]=CC1CCC(C#CC)C1=O + hydrogen atom ([H])", "bond_dissociation_enthalpy_kcal_per_mol": 110.9}
{"bond": "C-H", "radicals_formed": "C=[C]C1CCC(C#CC)C1=O + hydrogen atom ([H])", "bond_dissociation_enthalpy_kcal_per_mol": 108.2}
{"bond": "C-H", "radicals_formed": "C=C[C]1CCC(C#CC)C1=O + hydrogen atom ([H])", "bond_dissociation_enthalpy_kcal_per_mol": 77.7}
{"bond": "C-H", "radicals_formed": "C=CC1[CH]CC(C#CC)C1=O + hydrogen atom ([H])", "bond_dissociation_enthalpy_kcal_per_mol": 100.1}
{"bond": "C-H", "radicals_formed": "C=CC1C[CH]C(C#CC)C1=O + hydrogen atom ([H])", "bond_dissociation_enthalpy_kcal_per_mol": 101.0}
{"bond": "C-H", "radicals_formed": "C=CC1CC[C](C#CC)C1=O + hydrogen atom ([H])", "bond_dissociation_enthalpy_kcal_per_mol": 80.2}
{"bond": "C-H", "radicals_formed": "[CH2]C#CC1CCC(C=C)C1=O + hydrogen atom ([H])", "bond_dissociation_enthalpy_kcal_per_mol": 91.0}

### CC(C[N+](=O)[O-])C(F)(F)F

{"bond": "C-C", "radicals_formed": "methyl radical ([CH3]) + O=[N+]([O-])C[CH]C(F)(F)F", "bond_dissociation_enthalpy_kcal_per_mol": 93.8}
{"bond": "C-C", "radicals_formed": "C[CH]C(F)(F)F + [CH2][N+](=O)[O-]", "bond_dissociation_enthalpy_kcal_per_mol": 89.2}
{"bond": "C-C", "radicals_formed": "C[CH]C[N+](=O)[O-] + F[C](F)F", "bond_dissociation_enthalpy_kcal_per_mol": 97.6}
{"bond": "C-F", "radicals_formed": "CC(C[N+](=O)[O-])[C](F)F + fluorine atom ([F])", "bond_dissociation_enthalpy_kcal_per_mol": 127.3}
{"bond": "C-H", "radicals_formed": "[CH2]C(C[N+](=O)[O-])C(F)(F)F + hydrogen atom ([H])", "bond_dissociation_enthalpy_kcal_per_mol": 103.4}
{"bond": "C-H", "radicals_formed": "C[C](C[N+](=O)[O-])C(F)(F)F + hydrogen atom ([H])", "bond_dissociation_enthalpy_kcal_per_mol": 99.8}
{"bond": "C-H", "radicals_formed": "CC([CH][N+](=O)[O-])C(F)(F)F + hydrogen atom ([H])", "bond_dissociation_enthalpy_kcal_per_mol": 98.1}
{"bond": "C-N", "radicals_formed": "[CH2]C(C)C(F)(F)F + O=[N+][O-]", "bond_dissociation_enthalpy_kcal_per_mol": 60.4}

### CC(=O)N1CC(C(C)(C)C)CC1=O

{"bond": "C-C", "radicals_formed": "methyl radical ([CH3]) + CC(C)(C)C1CC(=O)N([C]=O)C1", "bond_dissociation_enthalpy_kcal_per_mol": 91.0}
{"bond": "C-N", "radicals_formed": "acetyl radical (C[C]=O) + CC(C)(C)C1C[N]C(=O)C1", "bond_dissociation_enthalpy_kcal_per_mol": 99.9}
{"bond": "C-C", "radicals_formed": "CC(=O)N1C[CH]CC1=O + tert-butyl radical (C[C](C)C)", "bond_dissociation_enthalpy_kcal_per_mol": 84.3}
{"bond": "C-C", "radicals_formed": "C[C](C)C1CC(=O)N(C(C)=O)C1 + methyl radical ([CH3])", "bond_dissociation_enthalpy_kcal_per_mol": 86.9}
{"bond": "C-H", "radicals_formed": "[CH2]C(=O)N1CC(C(C)(C)C)CC1=O + hydrogen atom ([H])", "bond_dissociation_enthalpy_kcal_per_mol": 97.8}
{"bond": "C-H", "radicals_formed": "CC(=O)N1[CH]C(C(C)(C)C)CC1=O + hydrogen atom ([H])", "bond_dissociation_enthalpy_kcal_per_mol": 94.2}
{"bond": "C-H", "radicals_formed": "CC(=O)N1C[C](C(C)(C)C)CC1=O + hydrogen atom ([H])", "bond_dissociation_enthalpy_kcal_per_mol": 95.9}
{"bond": "C-H", "radicals_formed": "[CH2]C(C)(C)C1CC(=O)N(C(C)=O)C1 + hydrogen atom ([H])", "bond_dissociation_enthalpy_kcal_per_mol": 101.5}
{"bond": "C-H", "radicals_formed": "CC(=O)N1CC(C(C)(C)C)[CH]C1=O + hydrogen atom ([H])", "bond_dissociation_enthalpy_kcal_per_mol": 93.5}

### CC(=O)OCC(CC=O)Oc1ccccc1

{"bond": "C-C", "radicals_formed": "methyl radical ([CH3]) + O=[C]OCC(CC=O)Oc1ccccc1", "bond_dissociation_enthalpy_kcal_per_mol": 94.8}
{"bond": "C-O", "radicals_formed": "acetyl radical (C[C]=O) + [O]CC(CC=O)Oc1ccccc1", "bond_dissociation_enthalpy_kcal_per_mol": 99.9}
{"bond": "C-O", "radicals_formed": "CC([O])=O + [CH2]C(CC=O)Oc1ccccc1", "bond_dissociation_enthalpy_kcal_per_mol": 89.1}
{"bond": "C-C", "radicals_formed": "[CH2]OC(C)=O + O=CC[CH]Oc1ccccc1", "bond_dissociation_enthalpy_kcal_per_mol": 86.5}
{"bond": "C-C", "radicals_formed": "CC(=O)OC[CH]Oc1ccccc1 + [CH2]C=O", "bond_dissociation_enthalpy_kcal_per_mol": 79.4}
{"bond": "C-C", "radicals_formed": "[CH2]C(COC(C)=O)Oc1ccccc1 + formyl radical ([CH]=O)", "bond_dissociation_enthalpy_kcal_per_mol": 83.8}
{"bond": "C-O", "radicals_formed": "CC(=O)OC[CH]CC=O + phenoxy radical ([O]c1ccccc1)", "bond_dissociation_enthalpy_kcal_per_mol": 66.9}
{"bond": "C-O", "radicals_formed": "CC(=O)OCC([O])CC=O + phenyl radical ([c]1ccccc1)", "bond_dissociation_enthalpy_kcal_per_mol": 101.9}
{"bond": "C-H", "radicals_formed": "[CH2]C(=O)OCC(CC=O)Oc1ccccc1 + hydrogen atom ([H])", "bond_dissociation_enthalpy_kcal_per_mol": 98.5}
{"bond": "C-H", "radicals_formed": "CC(=O)O[CH]C(CC=O)Oc1ccccc1 + hydrogen atom ([H])", "bond_dissociation_enthalpy_kcal_per_mol": 100.0}
{"bond": "C-H", "radicals_formed": "CC(=O)OC[C](CC=O)Oc1ccccc1 + hydrogen atom ([H])", "bond_dissociation_enthalpy_kcal_per_mol": 96.7}
{"bond": "C-H", "radicals_formed": "CC(=O)OCC([CH]C=O)Oc1ccccc1 + hydrogen atom ([H])", "bond_dissociation_enthalpy_kcal_per_mol": 91.1}
{"bond": "C-H", "radicals_formed": "CC(=O)OCC(C[C]=O)Oc1ccccc1 + hydrogen atom ([H])", "bond_dissociation_enthalpy_kcal_per_mol": 90.4}
{"bond": "C-H", "radicals_formed": "CC(=O)OCC(CC=O)Oc1[c]cccc1 + hydrogen atom ([H])", "bond_dissociation_enthalpy_kcal_per_mol": 112.7}
{"bond": "C-H", "radicals_formed": "CC(=O)OCC(CC=O)Oc1c[c]ccc1 + hydrogen atom ([H])", "bond_dissociation_enthalpy_kcal_per_mol": 112.6}
{"bond": "C-H", "radicals_formed": "CC(=O)OCC(CC=O)Oc1cc[c]cc1 + hydrogen atom ([H])", "bond_dissociation_enthalpy_kcal_per_mol": 113.6}

### Cc1cccc(OCC(N)=O)c1

{"bond": "C-C", "radicals_formed": "methyl radical ([CH3]) + NC(=O)COc1c[c]ccc1", "bond_dissociation_enthalpy_kcal_per_mol": 103.3}
{"bond": "C-O", "radicals_formed": "Cc1c[c]ccc1 + NC(=O)C[O]", "bond_dissociation_enthalpy_kcal_per_mol": 100.9}
{"bond": "C-O", "radicals_formed": "Cc1cccc([O])c1 + [CH2]C(N)=O", "bond_dissociation_enthalpy_kcal_per_mol": 63.2}
{"bond": "C-C", "radicals_formed": "[CH2]Oc1cccc(C)c1 + N[C]=O", "bond_dissociation_enthalpy_kcal_per_mol": 85.4}
{"bond": "C-N", "radicals_formed": "Cc1cccc(OC[C]=O)c1 + amino radical ([NH2])", "bond_dissociation_enthalpy_kcal_per_mol": 101.6}
{"bond": "C-H", "radicals_formed": "[CH2]c1cccc(OCC(N)=O)c1 + hydrogen atom ([H])", "bond_dissociation_enthalpy_kcal_per_mol": 89.5}
{"bond": "C-H", "radicals_formed": "Cc1[c]ccc(OCC(N)=O)c1 + hydrogen atom ([H])", "bond_dissociation_enthalpy_kcal_per_mol": 113.5}
{"bond": "C-H", "radicals_formed": "Cc1c[c]cc(OCC(N)=O)c1 + hydrogen atom ([H])", "bond_dissociation_enthalpy_kcal_per_mol": 112.6}
{"bond": "C-H", "radicals_formed": "Cc1cc[c]c(OCC(N)=O)c1 + hydrogen atom ([H])", "bond_dissociation_enthalpy_kcal_per_mol": 113.2}
{"bond": "C-H", "radicals_formed": "Cc1cccc(O[CH]C(N)=O)c1 + hydrogen atom ([H])", "bond_dissociation_enthalpy_kcal_per_mol": 90.5}
{"bond": "N-H", "radicals_formed": "Cc1cccc(OCC([NH])=O)c1 + hydrogen atom ([H])", "bond_dissociation_enthalpy_kcal_per_mol": 115.4}
{"bond": "C-H", "radicals_formed": "Cc1[c]c(OCC(N)=O)ccc1 + hydrogen atom ([H])", "bond_dissociation_enthalpy_kcal_per_mol": 112.7}

### C=CC(OC=N)C(F)F

{"bond": "C-C", "radicals_formed": "vinyl radical ([CH]=C) + N=CO[CH]C(F)F", "bond_dissociation_enthalpy_kcal_per_mol": 99.5}
{"bond": "C-O", "radicals_formed": "C=C[CH]C(F)F + N=C[O]", "bond_dissociation_enthalpy_kcal_per_mol": 66.9}
{"bond": "C-O", "radicals_formed": "C=CC([O])C(F)F + [CH]=N", "bond_dissociation_enthalpy_kcal_per_mol": 99.6}
{"bond": "C-C", "radicals_formed": "C=C[CH]OC=N + F[CH]F", "bond_dissociation_enthalpy_kcal_per_mol": 77.0}
{"bond": "C-F", "radicals_formed": "C=CC([CH]F)OC=N + fluorine atom ([F])", "bond_dissociation_enthalpy_kcal_per_mol": 120.0}
{"bond": "C-H", "radicals_formed": "[CH]=CC(OC=N)C(F)F + hydrogen atom ([H])", "bond_dissociation_enthalpy_kcal_per_mol": 111.7}
{"bond": "C-H", "radicals_formed": "C=[C]C(OC=N)C(F)F + hydrogen atom ([H])", "bond_dissociation_enthalpy_kcal_per_mol": 110.4}
{"bond": "C-H", "radicals_formed": "C=C[C](OC=N)C(F)F + hydrogen atom ([H])", "bond_dissociation_enthalpy_kcal_per_mol": 89.1}
{"bond": "C-H", "radicals_formed": "C=CC(O[C]=N)C(F)F + hydrogen atom ([H])", "bond_dissociation_enthalpy_kcal_per_mol": 101.8}
{"bond": "N-H", "radicals_formed": "C=CC(OC=[N])C(F)F + hydrogen atom ([H])", "bond_dissociation_enthalpy_kcal_per_mol": 99.9}
{"bond": "C-H", "radicals_formed": "C=CC(OC=N)[C](F)F + hydrogen atom ([H])", "bond_dissociation_enthalpy_kcal_per_mol": 102.5}